**Electron affinities of radicals, calculated (gas phase, 298.15 K, machine-learned potential, ±0.6 kcal/mol)**

| radical | anion | electron affinity (kcal/mol) |
| --- | --- | --- |
| O=S(=O)(C=Cn1ncnn1)[N]C1CCCCC1 | O=S(=O)(C=Cn1ncnn1)[N-]C1CCCCC1 | 80.6 |